# Bond strengths (computed, isolated molecules, 298.15 K, ±2 kJ/mol)

## CN(C)C=CC(O)c1ccco1

bond	radicals formed	bond dissociation enthalpy (kJ/mol)
C-H	CN(C)C=CC(O)c1[c]cco1 + hydrogen atom, [H]	505
C-H	CN(C)C=CC(O)c1cc[c]o1 + hydrogen atom, [H]	501
C-H	CN(C)C=CC(O)c1c[c]co1 + hydrogen atom, [H]	500
C-H	CN(C)C=[C]C(O)c1ccco1 + hydrogen atom, [H]	468
C-H	CN(C)[C]=CC(O)c1ccco1 + hydrogen atom, [H]	442
O-H	CN(C)C=CC([O])c1ccco1 + hydrogen atom, [H]	437
C-N	C[N]C + [CH]=CC(O)c1ccco1	406
C-H	[CH2]N(C)C=CC(O)c1ccco1 + hydrogen atom, [H]	381
C-C	CN(C)C=C[CH]O + [c]1ccco1	380
C-C	[CH]=CN(C)C + O[CH]c1ccco1	353
C-H	CN(C)C=C[C](O)c1ccco1 + hydrogen atom, [H]	294
C-O	CN(C)C=C[CH]c1ccco1 + hydroxyl radical, [OH]	294
C-N	methyl radical, [CH3] + C[N]C=CC(O)c1ccco1	290

## CC(=O)Nc1cccc(NCS)c1

bond	radicals formed	bond dissociation enthalpy (kJ/mol)
C-H	CC(=O)Nc1[c]ccc(NCS)c1 + hydrogen atom, [H]	476
C-H	CC(=O)Nc1cc[c]c(NCS)c1 + hydrogen atom, [H]	472
C-H	CC(=O)Nc1c[c]cc(NCS)c1 + hydrogen atom, [H]	470
C-H	CC(=O)Nc1[c]c(NCS)ccc1 + hydrogen atom, [H]	464
C-N	CC([NH])=O + SCNc1c[c]ccc1	461
C-N	CC(=O)Nc1c[c]ccc1 + [NH]CS	425
C-H	[CH2]C(=O)Nc1cccc(NCS)c1 + hydrogen atom, [H]	409
N-H	CC(=O)[N]c1cccc(NCS)c1 + hydrogen atom, [H]	400
N-H	CC(=O)Nc1cccc([N]CS)c1 + hydrogen atom, [H]	377
C-H	CC(=O)Nc1cccc(N[CH]S)c1 + hydrogen atom, [H]	372
S-H	CC(=O)Nc1cccc(NC[S])c1 + hydrogen atom, [H]	367
C-C	methyl radical, [CH3] + O=[C]Nc1cccc(NCS)c1	367
C-N	acetyl radical, C[C]=O + [NH]c1cccc(NCS)c1	348
C-N	CC(=O)Nc1cccc([NH])c1 + [CH2]S	288
C-S	[CH2]Nc1cccc(NC(C)=O)c1 + sulfanyl radical, [SH]	280

## O=C(Cc1nonc1NO)c1cccc(COc2ccccc2)n1

bond	radicals formed	bond dissociation enthalpy (kJ/mol)
C-H	O=C(Cc1nonc1NO)c1[c]ccc(COc2ccccc2)n1 + hydrogen atom, [H]	483
C-H	O=C(Cc1nonc1NO)c1cccc(COc2cc[c]cc2)n1 + hydrogen atom, [H]	476
C-H	O=C(Cc1nonc1NO)c1cc[c]c(COc2ccccc2)n1 + hydrogen atom, [H]	474
C-H	O=C(Cc1nonc1NO)c1cccc(COc2c[c]ccc2)n1 + hydrogen atom, [H]	471
C-H	O=C(Cc1nonc1NO)c1cccc(COc2[c]cccc2)n1 + hydrogen atom, [H]	471
C-H	O=C(Cc1nonc1NO)c1c[c]cc(COc2ccccc2)n1 + hydrogen atom, [H]	471
C-C	[CH2]C(=O)c1cccc(COc2ccccc2)n1 + ONc1[c]non1	452
C-O	[O]Cc1cccc(C(=O)Cc2nonc2NO)n1 + phenyl radical, [c]1ccccc1	425
C-C	O=C(Cc1nonc1NO)c1ccc[c]n1 + [CH2]Oc1ccccc1	413
C-C	O=[C]Cc1nonc1NO + [c]1cccc(COc2ccccc2)n1	409
C-N	O=C(Cc1[c]non1)c1cccc(COc2ccccc2)n1 + [NH]O	388
C-H	O=C([CH]c1nonc1NO)c1cccc(COc2ccccc2)n1 + hydrogen atom, [H]	364
C-H	O=C(Cc1nonc1NO)c1cccc([CH]Oc2ccccc2)n1 + hydrogen atom, [H]	354
N-H	O=C(Cc1nonc1[N]O)c1cccc(COc2ccccc2)n1 + hydrogen atom, [H]	340
C-C	O=[C]c1cccc(COc2ccccc2)n1 + [CH2]c1nonc1NO	338
O-H	[O]Nc1nonc1CC(=O)c1cccc(COc2ccccc2)n1 + hydrogen atom, [H]	329
C-O	[CH2]c1cccc(C(=O)Cc2nonc2NO)n1 + phenoxy radical, [O]c1ccccc1	235
N-O	[NH]c1nonc1CC(=O)c1cccc(COc2ccccc2)n1 + hydroxyl radical, [OH]	226

## NCC(N)C(=O)NCS

bond	radicals formed	bond dissociation enthalpy (kJ/mol)
N-H	NCC(N)C(=O)[N]CS + hydrogen atom, [H]	465
N-H	[NH]C(CN)C(=O)NCS + hydrogen atom, [H]	428
N-H	[NH]CC(N)C(=O)NCS + hydrogen atom, [H]	421
C-N	NCC(N)[C]=O + [NH]CS	416
C-N	[NH]C(=O)C(N)CN + [CH2]S	394
C-H	N[CH]C(N)C(=O)NCS + hydrogen atom, [H]	394
C-H	NCC(N)C(=O)N[CH]S + hydrogen atom, [H]	393
C-N	amino radical, [NH2] + [CH2]C(N)C(=O)NCS	373
S-H	NCC(N)C(=O)NC[S] + hydrogen atom, [H]	370
C-H	NC[C](N)C(=O)NCS + hydrogen atom, [H]	357
C-C	N[CH]CN + O=[C]NCS	355
C-N	NC[CH]C(=O)NCS + amino radical, [NH2]	353
C-C	[CH2]N + N[CH]C(=O)NCS	304
C-S	[CH2]NC(=O)C(N)CN + sulfanyl radical, [SH]	285

## NCc1cccc(C=CCC2CC2)c1

bond	radicals formed	bond dissociation enthalpy (kJ/mol)
C-C	NCc1c[c]ccc1 + [CH]=CCC1CC1	488
C-H	NCc1[c]ccc(C=CCC2CC2)c1 + hydrogen atom, [H]	472
C-H	NCc1c[c]cc(C=CCC2CC2)c1 + hydrogen atom, [H]	470
C-H	NCc1cc[c]c(C=CCC2CC2)c1 + hydrogen atom, [H]	470
C-H	NCc1[c]c(C=CCC2CC2)ccc1 + hydrogen atom, [H]	468
C-H	NCc1cccc(C=CCC2[CH]C2)c1 + hydrogen atom, [H]	455
C-H	NCc1cccc(C=[C]CC2CC2)c1 + hydrogen atom, [H]	453
C-H	NCc1cccc(C=CC[C]2CC2)c1 + hydrogen atom, [H]	447
C-H	NCc1cccc([C]=CCC2CC2)c1 + hydrogen atom, [H]	435
N-H	[NH]Cc1cccc(C=CCC2CC2)c1 + hydrogen atom, [H]	420
C-C	[CH]=Cc1cccc(CN)c1 + [CH2]C1CC1	415
C-C	[CH2]N + [c]1cccc(C=CCC2CC2)c1	397
C-H	N[CH]c1cccc(C=CCC2CC2)c1 + hydrogen atom, [H]	336
C-C	[CH2]C=Cc1cccc(CN)c1 + [CH]1CC1	332
C-H	NCc1cccc(C=C[CH]C2CC2)c1 + hydrogen atom, [H]	332
C-N	amino radical, [NH2] + [CH2]c1cccc(C=CCC2CC2)c1	305

## CS(=O)CC(=O)CC(O)c1ccccc1

bond	radicals formed	bond dissociation enthalpy (kJ/mol)
C-H	CS(=O)CC(=O)CC(O)c1[c]cccc1 + hydrogen atom, [H]	473
C-H	CS(=O)CC(=O)CC(O)c1cc[c]cc1 + hydrogen atom, [H]	472
C-H	CS(=O)CC(=O)CC(O)c1c[c]ccc1 + hydrogen atom, [H]	471
O-H	CS(=O)CC(=O)CC([O])c1ccccc1 + hydrogen atom, [H]	452
C-H	[CH2]S(=O)CC(=O)CC(O)c1ccccc1 + hydrogen atom, [H]	426
C-C	CS(=O)CC(=O)C[CH]O + phenyl radical, [c]1ccccc1	406
C-H	CS(=O)[CH]C(=O)CC(O)c1ccccc1 + hydrogen atom, [H]	401
C-H	CS(=O)CC(=O)[CH]C(O)c1ccccc1 + hydrogen atom, [H]	392
C-C	CS(=O)C[C]=O + [CH2]C(O)c1ccccc1	379
C-O	CS(=O)CC(=O)C[CH]c1ccccc1 + hydroxyl radical, [OH]	365
C-C	[CH2]S(C)=O + O=[C]CC(O)c1ccccc1	360
C-H	CS(=O)CC(=O)C[C](O)c1ccccc1 + hydrogen atom, [H]	346
C-C	[CH2]C(=O)CS(C)=O + O[CH]c1ccccc1	303
C-S	methyl radical, [CH3] + O=[S]CC(=O)CC(O)c1ccccc1	238
C-S	C[S]=O + [CH2]C(=O)CC(O)c1ccccc1	206

## Oc1ccccc1OCC1CCC2OC2CC1

bond	radicals formed	bond dissociation enthalpy (kJ/mol)
C-H	Oc1[c]cccc1OCC1CCC2OC2CC1 + hydrogen atom, [H]	480
C-H	Oc1c[c]ccc1OCC1CCC2OC2CC1 + hydrogen atom, [H]	474
C-H	Oc1cc[c]cc1OCC1CCC2OC2CC1 + hydrogen atom, [H]	474
C-O	hydroxyl radical, [OH] + [c]1ccccc1OCC1CCC2OC2CC1	474
C-H	Oc1ccc[c]c1OCC1CCC2OC2CC1 + hydrogen atom, [H]	471
C-O	Oc1[c]cccc1 + [O]CC1CCC2OC2CC1	432
C-H	Oc1ccccc1OCC1CC[C]2OC2CC1 + hydrogen atom, [H]	421
C-H	Oc1ccccc1OCC1[CH]CC2OC2CC1 + hydrogen atom, [H]	415
C-H	Oc1ccccc1OC[C]1CCC2OC2CC1 + hydrogen atom, [H]	408
C-H	Oc1ccccc1O[CH]C1CCC2OC2CC1 + hydrogen atom, [H]	406
C-H	Oc1ccccc1OCC1C[CH]C2OC2CC1 + hydrogen atom, [H]	398
C-C	[CH2]Oc1ccccc1O + [CH]1CCC2OC2CC1	364
O-H	[O]c1ccccc1OCC1CCC2OC2CC1 + hydrogen atom, [H]	363
C-O	[O]c1ccccc1O + [CH2]C1CCC2OC2CC1	252

## CC1CCC1P(C)C

bond	radicals formed	bond dissociation enthalpy (kJ/mol)
C-H	[CH2]C1CCC1P(C)C + hydrogen atom, [H]	420
C-H	CC1[CH]CC1P(C)C + hydrogen atom, [H]	420
C-H	CC1C[CH]C1P(C)C + hydrogen atom, [H]	419
C-H	[CH2]P(C)C1CCC1C + hydrogen atom, [H]	407
C-H	C[C]1CCC1P(C)C + hydrogen atom, [H]	406
C-H	CC1CC[C]1P(C)C + hydrogen atom, [H]	398
C-C	methyl radical, [CH3] + CP(C)C1[CH]CC1	375
C-P	CC1[CH]CC1 + C[P]C	310
C-P	C[P]C1CCC1C + methyl radical, [CH3]	310